Conformers (computed, isolated molecules, atoms numbered as in the SMILES, hydrogens last, machine-learned potential, ±0.1 kcal/mol)

CC(=O)OC[C@H](Cl)OC(C)=O:

| conformer | shape | relative energy (kcal/mol) |
| --- | --- | --- |
| 1 | C1-C2-O4-C5 -174°; C2-O4-C5-C6 79°; O4-C5-C6-Cl7 179°; C5-C6-O8-C9 -101°; C6-O8-C9-C10 -179° | 0.00 |
| 2 | C1-C2-O4-C5 179°; C2-O4-C5-C6 -178°; O4-C5-C6-Cl7 -173°; C5-C6-O8-C9 -155°; C6-O8-C9-C10 -178° | 0.60 |
| 3 | C1-C2-O4-C5 -180°; C2-O4-C5-C6 -78°; O4-C5-C6-Cl7 -60°; C5-C6-O8-C9 -157°; C6-O8-C9-C10 -177° | 0.77 |
| 4 | C1-C2-O4-C5 -178°; C2-O4-C5-C6 93°; O4-C5-C6-Cl7 60°; C5-C6-O8-C9 -82°; C6-O8-C9-C10 173° | 1.03 |
| 5 | C1-C2-O4-C5 180°; C2-O4-C5-C6 178°; O4-C5-C6-Cl7 -66°; C5-C6-O8-C9 -94°; C6-O8-C9-C10 -177° | 2.44 |

CC#C[C@](O)(C#N)CC(F)(F)F:

| conformer | shape | relative energy (kcal/mol) |
| --- | --- | --- |
| 1 | C3-C4-O5-H16 -52°; C3-C4-C8-C9 54°; C4-C8-C9-F10 170° | 0.00 |
| 2 | C3-C4-O5-H16 -53°; C3-C4-C8-C9 -174°; C4-C8-C9-F10 -168° | 0.67 |
| 3 | C3-C4-O5-H16 178°; C3-C4-C8-C9 174°; C4-C8-C9-F10 -72° | 0.75 |